**Enthalpies of homolysis of NC(=O)C1CC(Cl)C1, computed (isolated molecules, 298.15 K, ±0.02 eV)**

bond,radicals formed,enthalpy of homolysis (eV)
C-Cl,NC(=O)C1C[CH]C1 + chlorine atom ([Cl]),3.781
C-C,N[C]=O + ClC1C[CH]C1,3.836
C-H,NC(=O)[C]1CC(Cl)C1 + hydrogen atom ([H]),4.116
C-H,NC(=O)C1C[C](Cl)C1 + hydrogen atom ([H]),4.238
C-N,amino radical ([NH2]) + O=[C]C1CC(Cl)C1,4.300
C-H,NC(=O)C1[CH]C(Cl)C1 + hydrogen atom ([H]),4.355
N-H,[NH]C(=O)C1CC(Cl)C1 + hydrogen atom ([H]),4.873